Calculated vibrations (gas phase, harmonic):

N#Cc1cncnc1CC(=O)[C@H]1CC[C@H](C(F)F)C1, C13H13F2N3O:

Harmonic vibrations (cm^-1): 22, 33, 50, 54, 92, 94, 116, 126, 139, 164, 223, 253, 260, 307, 320, 343, 357, 407, 477, 489, 514, 530, 562, 573, 589, 626, 676, 682, 724, 755, 764, 828, 860, 868, 894, 918, 933, 948, 955, 980, 999, 1016, 1038, 1071, 1088, 1099, 1125, 1131, 1162, 1167, 1195, 1203, 1219, 1222, 1237, 1259, 1273, 1311, 1312, 1323, 1345, 1353, 1353, 1382, 1400, 1411, 1425, 1433, 1450, 1485, 1492, 1498, 1508, 1590, 1623, 1770, 2279, 3050, 3058, 3066, 3070, 3079, 3087, 3100, 3111, 3119, 3126, 3132, 3190, 3200
Zero-point energy: 653 kJ/mol
Entropy at 298.15 K (vibrations below 60 cm^-1 counted as 60): 553.9 J/(mol K)
Rotational constants (GHz): 0.957, 0.192, 0.176

N#Cc1cncnc1CC(=O)[C@H]1CC[C@@H](C(F)F)C1, C13H13F2N3O:

Harmonic vibrations (cm^-1): 11, 18, 34, 55, 64, 74, 123, 130, 154, 164, 191, 233, 270, 322, 346, 349, 356, 375, 456, 484, 497, 539, 555, 570, 584, 600, 619, 672, 684, 757, 767, 845, 852, 893, 903, 918, 939, 955, 964, 984, 1016, 1038, 1045, 1087, 1107, 1113, 1124, 1141, 1163, 1174, 1182, 1194, 1224, 1238, 1240, 1275, 1293, 1304, 1312, 1318, 1340, 1346, 1352, 1369, 1390, 1397, 1433, 1451, 1454, 1489, 1494, 1497, 1512, 1595, 1622, 1775, 2282, 3028, 3042, 3051, 3056, 3059, 3071, 3080, 3115, 3122, 3125, 3132, 3190, 3200
Zero-point energy: 652 kJ/mol
Entropy at 298.15 K (vibrations below 60 cm^-1 counted as 60): 561.2 J/(mol K)
Rotational constants (GHz): 0.746, 0.178, 0.156

N#Cc1cncnn1, C4H2N4:

Harmonic vibrations (cm^-1): 136, 161, 314, 375, 503, 541, 564, 643, 777, 820, 940, 1009, 1041, 1073, 1125, 1208, 1276, 1399, 1438, 1541, 1602, 2293, 3192, 3218
Zero-point energy: 163 kJ/mol
Entropy at 298.15 K (vibrations below 60 cm^-1 counted as 60): 327.9 J/(mol K)
Rotational constants (GHz): 6.184, 1.649, 1.302